Computed bonds broken and formed (isolated molecules, 298.15 K, bond dissociation enthalpies in kJ/mol, ±1.9 kJ/mol)

C#CCPC(C)C + C -> C#CC + CPC(C)C: ΔH 9.6 kJ/mol
  broken: C-C in C#CCPC(C)C 507.3, C-H in C 438.0
  formed: C-C in C#CC 528.0, C-H in CPC(C)C 407.7

C#CCPC=C + Br -> C#CCBr + C=CP: ΔH 48.0 kJ/mol
  broken: C-P in C#CCPC=C 238.3, Br-H in Br 364.7
  formed: C-Br in C#CCBr 236.6, P-H in C=CP 318.4

C#CCPCCO + O -> OCCPO + C#CC: ΔH -28.0 kJ/mol
  broken: P-C in C#CCPCCO 263.8, O-H in O 496.4
  formed: P-O in OCCPO 405.3, C-H in C#CC 382.9